# Electron affinities of radicals (calculated, gas phase, 298.15 K, ±0.5 kcal/mol)

{"radical": "[CH2]C(=O)OCCC(=C)C", "anion": "C=C(C)CCOC([CH2-])=O", "electron_affinity_kcal_per_mol": 42.5}